Tautomeric equilibria, computed (isolated molecules, 298.15 K, machine-learned potential, ±0.6 kcal/mol):

tautomer A: tautomer B, ΔH (A to B) (kcal/mol), ΔG (A to B) (kcal/mol)
COC1CCN(OC(C)=O)C(=O)C1: COC1C=C(O)N(OC(C)=O)CC1, 18.2, 18.6
COC1CCN(OC(C)=O)C(=O)C1: C=C(O)ON1CCC(OC)C=C1O, 42.3, 43.0
COC1CCN(OC(C)=O)C(=O)C1: C=C(O)ON1CCC(OC)CC1=O, 23.1, 23.7